# Electron affinities of radicals (computed, gas phase, 298.15 K, ±2 kJ/mol)

radical                       anion                          electron affinity (kJ/mol)
FCCOC1=NC=N[N]1               FCCOc1ncn[n-]1                 305
[CH2]C(=O)NCCc1cccc(O)c1      [CH2-]C(=O)NCCc1cccc(O)c1      193
CC(=O)[N]CCc1cccc(O)c1        CC(=O)[N-]CCc1cccc(O)c1        283
CC(=O)NCCc1cccc([O])c1        CC(=O)NCCc1cccc([O-])c1        249
[CH2]S(=O)(=O)OCC=CCO         [CH2-]S(=O)(=O)OCC=CCO         257
CS(=O)(=O)OCC=CC[O]           CS(=O)(=O)OCC=CC[O-]           262
[CH2]C(=O)Oc1ccc(C#N)c(CC)c1  [CH2-]C(=O)Oc1ccc(C#N)c(CC)c1  251
CN(C)COC(=O)[CH]O             CN(C)COC(=O)[CH-]O             111
CN(C)COC(=O)C[O]              CN(C)COC(=O)C[O-]              219
CSCC(C)[CH]C#N                CSCC(C)[CH-]C#N                159
CSC1[CH]C(=O)N(C(C)(C)C)C1    CSC1[CH-]C(=O)N(C(C)(C)C)C1    177